## Electron affinities of radicals, computed (isolated molecules, 298.15 K, ±2 kJ/mol)

radical: anion; electron affinity (kJ/mol)
[CH2]C(=O)C1=CC1C(F)F: [CH2-]C(=O)C1=CC1C(F)F; 241.4
[CH2]C(=O)C1=CC1P(C)C: [CH2-]C(=O)C1=CC1P(C)C; 224.4